Conformers (computed, isolated molecules, atoms numbered as in the SMILES, hydrogens last, ±0.004 eV)

OCc1ncccc1/N=C/c1cccc2c1C[C@@H](NO)C2

{"conformer": "1", "shape": "H22-O1-C2-C3 4°; O1-C2-C3-N4 -4°; C7-C8-N9-C10 -46°; N9-C10-C11-C12 -175°; C17-C18-N19-O20 -172°; hydrogen bond O1-H···N4 1.98 Å", "energy_above_the_lowest_ev": 0.000}
{"conformer": "2", "shape": "H22-O1-C2-C3 -4°; O1-C2-C3-N4 3°; C7-C8-N9-C10 43°; N9-C10-C11-C12 173°; C17-C18-N19-O20 -169°; hydrogen bond O1-H···N4 1.98 Å", "energy_above_the_lowest_ev": 0.025}
{"conformer": "3", "shape": "H22-O1-C2-C3 4°; O1-C2-C3-N4 -4°; C7-C8-N9-C10 -47°; N9-C10-C11-C12 172°; C17-C18-N19-O20 173°; hydrogen bond O1-H···N4 1.98 Å", "energy_above_the_lowest_ev": 0.044}
{"conformer": "4", "shape": "H22-O1-C2-C3 -3°; O1-C2-C3-N4 3°; C7-C8-N9-C10 44°; N9-C10-C11-C12 174°; C17-C18-N19-O20 71°; hydrogen bond O1-H···N4 1.98 Å", "energy_above_the_lowest_ev": 0.047}
{"conformer": "5", "shape": "H22-O1-C2-C3 7°; O1-C2-C3-N4 -7°; C7-C8-N9-C10 -46°; N9-C10-C11-C12 -2°; C17-C18-N19-O20 -54°; hydrogen bond O1-H···N4 1.99 Å", "energy_above_the_lowest_ev": 0.070}

CS(=O)(=O)[C@@H](CN)Cc1ccccc1

{"conformer": "1", "shape": "C1-S2-C5-C6 154°; S2-C5-C6-N7 -82°; C5-C6-N7-H21 -171°; S2-C5-C8-C9 64°; C5-C8-C9-C10 68°; hydrogen bond N7-H···O4 2.19 Å", "energy_above_the_lowest_ev": 0.000}
{"conformer": "2", "shape": "C1-S2-C5-C6 65°; S2-C5-C6-N7 74°; C5-C6-N7-H21 -64°; S2-C5-C8-C9 170°; C5-C8-C9-C10 95°; hydrogen bond N7-H···O4 2.21 Å", "energy_above_the_lowest_ev": 0.023}
{"conformer": "3", "shape": "C1-S2-C5-C6 176°; S2-C5-C6-N7 76°; C5-C6-N7-H21 177°; S2-C5-C8-C9 177°; C5-C8-C9-C10 -79°; hydrogen bond N7-H···O4 2.30 Å", "energy_above_the_lowest_ev": 0.027}
{"conformer": "4", "shape": "C1-S2-C5-C6 70°; S2-C5-C6-N7 -76°; C5-C6-N7-H21 -75°; S2-C5-C8-C9 166°; C5-C8-C9-C10 -73°", "energy_above_the_lowest_ev": 0.049}
{"conformer": "5", "shape": "C1-S2-C5-C6 -70°; S2-C5-C6-N7 -71°; C5-C6-N7-H21 51°; S2-C5-C8-C9 160°; C5-C8-C9-C10 107°; hydrogen bond N7-H···O4 2.20 Å", "energy_above_the_lowest_ev": 0.061}

CC#CCOC(=O)OCOC(F)(F)F

{"conformer": "1", "shape": "C3-C4-O5-C6 80°; C4-O5-C6-O7 4°; O5-C6-O8-C9 -175°; C6-O8-C9-O10 81°; O8-C9-O10-C11 88°", "energy_above_the_lowest_ev": 0.000}
{"conformer": "2", "shape": "C3-C4-O5-C6 -79°; C4-O5-C6-O7 -4°; O5-C6-O8-C9 -177°; C6-O8-C9-O10 81°; O8-C9-O10-C11 85°", "energy_above_the_lowest_ev": 0.003}
{"conformer": "3", "shape": "C3-C4-O5-C6 179°; C4-O5-C6-O7 0°; O5-C6-O8-C9 177°; C6-O8-C9-O10 -81°; O8-C9-O10-C11 -85°", "energy_above_the_lowest_ev": 0.011}
{"conformer": "4", "shape": "C3-C4-O5-C6 80°; C4-O5-C6-O7 5°; O5-C6-O8-C9 -179°; C6-O8-C9-O10 -178°; O8-C9-O10-C11 92°", "energy_above_the_lowest_ev": 0.069}
{"conformer": "5", "shape": "C3-C4-O5-C6 79°; C4-O5-C6-O7 4°; O5-C6-O8-C9 -179°; C6-O8-C9-O10 -178°; O8-C9-O10-C11 -91°", "energy_above_the_lowest_ev": 0.069}

C#C[C@@]1(CNc2cnn[nH]2)C[C@H](/C(=N\O)C(C)=O)N1

{"conformer": "1", "shape": "C2-C3-C4-N5 171°; C3-C4-N5-C6 94°; C4-N5-C6-C7 133°; C11-C12-C13-N14 -139°; C13-N14-O15-H29 175°; hydrogen bond N10-H···N19 1.94 Å", "energy_above_the_lowest_ev": 0.000}
{"conformer": "2", "shape": "C2-C3-C4-N5 -66°; C3-C4-N5-C6 -73°; C4-N5-C6-C7 149°; C11-C12-C13-N14 113°; C13-N14-O15-H29 179°; hydrogen bond N10-H···O18 2.07 Å", "energy_above_the_lowest_ev": 0.068}
{"conformer": "3", "shape": "C2-C3-C4-N5 176°; C3-C4-N5-C6 169°; C4-N5-C6-C7 14°; C11-C12-C13-N14 111°; C13-N14-O15-H29 179°; hydrogen bond N5-H···O18 2.01 Å", "energy_above_the_lowest_ev": 0.074}
{"conformer": "4", "shape": "C2-C3-C4-N5 51°; C3-C4-N5-C6 78°; C4-N5-C6-C7 24°; C11-C12-C13-N14 41°; C13-N14-O15-H29 -179°", "energy_above_the_lowest_ev": 0.202}

CC[C@@H](C[C@H](C)c1[nH]c(C#N)cc1B(O)O)c1cccnc1

{"conformer": "1", "shape": "C1-C2-C3-C4 173°; C2-C3-C4-C5 177°; C3-C4-C5-C6 177°; C4-C5-C7-N8 58°; C12-C13-B14-O15 -13°", "energy_above_the_lowest_ev": 0.000}
{"conformer": "2", "shape": "C1-C2-C3-C4 62°; C2-C3-C4-C5 180°; C3-C4-C5-C6 49°; C4-C5-C7-N8 105°; C12-C13-B14-O15 -178°", "energy_above_the_lowest_ev": 0.054}
{"conformer": "3", "shape": "C1-C2-C3-C4 178°; C2-C3-C4-C5 -58°; C3-C4-C5-C6 -54°; C4-C5-C7-N8 -113°; C12-C13-B14-O15 172°", "energy_above_the_lowest_ev": 0.174}
{"conformer": "4", "shape": "C1-C2-C3-C4 66°; C2-C3-C4-C5 63°; C3-C4-C5-C6 -102°; C4-C5-C7-N8 70°; C12-C13-B14-O15 157°", "energy_above_the_lowest_ev": 0.189}
{"conformer": "5", "shape": "C1-C2-C3-C4 178°; C2-C3-C4-C5 -65°; C3-C4-C5-C6 -64°; C4-C5-C7-N8 86°; C12-C13-B14-O15 25°", "energy_above_the_lowest_ev": 0.307}

O=C(O)C/C=N/CO

{"conformer": "1", "shape": "O1-C2-O3-H9 -180°; O1-C2-C4-C5 179°; C2-C4-C5-N6 2°; C5-N6-C7-O8 0°; N6-C7-O8-H15 176°; hydrogen bond O3-H···N6 1.74 Å", "energy_above_the_lowest_ev": 0.000}
{"conformer": "2", "shape": "O1-C2-O3-H9 180°; O1-C2-C4-C5 -177°; C2-C4-C5-N6 -4°; C5-N6-C7-O8 118°; N6-C7-O8-H15 62°; hydrogen bond O3-H···N6 1.75 Å", "energy_above_the_lowest_ev": 0.025}
{"conformer": "3", "shape": "O1-C2-O3-H9 0°; O1-C2-C4-C5 2°; C2-C4-C5-N6 127°; C5-N6-C7-O8 -127°; N6-C7-O8-H15 -50°", "energy_above_the_lowest_ev": 0.038}
{"conformer": "4", "shape": "O1-C2-O3-H9 0°; O1-C2-C4-C5 10°; C2-C4-C5-N6 136°; C5-N6-C7-O8 129°; N6-C7-O8-H15 48°", "energy_above_the_lowest_ev": 0.046}